**Geometry of C=Cc1cc(SC)cc2[nH]cnc12, C10H10N2S (computed, gas phase, Å, at the energy minimum)**

23
C10H10N2S
C 3.1117 1.6505 -0.0075
C 1.7864 1.7909 0.1157
C 0.7718 0.7696 -0.1445
C -0.5674 1.0785 0.0747
C -1.6144 0.1609 -0.1364
S -3.2915 0.6504 0.1521
C -3.2623 0.8032 1.9524
C -1.3559 -1.1183 -0.6040
C -0.0187 -1.4259 -0.8463
N 0.5829 -2.5755 -1.3087
C 1.9254 -2.3314 -1.3450
N 2.2470 -1.1302 -0.9475
C 1.0382 -0.5299 -0.6242
H 3.7626 2.4828 0.2181
H 3.5527 0.7206 -0.3304
H 1.3878 2.7448 0.4434
H -0.8206 2.0741 0.4167
H -3.0216 -0.1520 2.4118
H -2.5463 1.5587 2.2648
H -4.2610 1.1102 2.2552
H -2.1584 -1.8244 -0.7616
H 0.1258 -3.4280 -1.5725
H 2.6257 -3.0795 -1.6764

Rotational constants (GHz): 1.169, 0.503, 0.368